Effects of one substituent (computed, isolated molecules, 298.15 K, ±0.02 eV)

Bond dissociation enthalpy:

substituent,molecule,product,bond dissociation enthalpy (eV)
methyl,Cc1ccc([SiH3])o1,Cc1[c]cc([SiH3])o1 + [H],5.194
4-pyridyl,[SiH3]c1ccc(-c2ccncc2)o1,[SiH3]c1c[c]c(-c2ccncc2)o1 + [H],5.188
H,[SiH3]c1ccco1 (2-silylfuran),[SiH3]c1c[c]co1 + [H],5.200
methoxy,COc1ccc([SiH3])o1,COc1[c]cc([SiH3])o1 + [H],5.233
bromo,[SiH3]c1ccc(Br)o1,[SiH3]c1c[c]c(Br)o1 + [H],5.249

substituent,molecule,product,bond dissociation enthalpy (eV)
methoxycarbonyl,COC(=O)CCCCN[N+](=O)[O-],COC(=O)CCC[CH]N[N+](=O)[O-] + [H],3.938
cyano,N#CCCCCN[N+](=O)[O-],N#CCCC[CH]N[N+](=O)[O-] + [H],4.116
aminomethyl,NCCCCCN[N+](=O)[O-],NCCCC[CH]N[N+](=O)[O-] + [H],3.925
amino,NCCCCN[N+](=O)[O-],NCCC[CH]N[N+](=O)[O-] + [H],4.259
acetoxy,CC(=O)OCCCCN[N+](=O)[O-],CC(=O)OCCC[CH]N[N+](=O)[O-] + [H],3.947

Proton affinity:

substituent,molecule,product,proton affinity (eV)
cyano,N#Cc1ccncc1N,N#Cc1cc[nH+]cc1N,9.416
ethyl,CCc1ccncc1N,CCc1cc[nH+]cc1N,10.091
methyl,Cc1ccncc1N,Cc1cc[nH+]cc1N,10.047
H,Nc1cccnc1 (3-aminopyridine),Nc1ccc[nH+]c1,9.898
nitro,Nc1cnccc1[N+](=O)[O-],Nc1c[nH+]ccc1[N+](=O)[O-],9.336